A distorted molecule: calculated positions (Å) and forces (eV/Å, ±0.009); atoms in the order of the SMILES, hydrogens last

# C=C[C@@H](C=O)/C=C/c1ccc(C)cc1

Energy above the relaxed shape: 3.751 eV

atom	x (Å)	y (Å)	z (Å)	Fx (eV/Å)	Fy (eV/Å)	Fz (eV/Å)
C1	-2.920	-1.741	-2.299	-0.020	0.001	-0.021
C2	-2.154	-1.240	-3.266	-0.019	-0.017	0.004
C3	-0.832	-0.564	-3.037	-0.012	-0.005	-0.003
C4	-0.639	0.621	-3.969	0.009	0.016	-0.015
O5	-1.476	1.049	-4.724	0.011	-0.013	0.011
C6	-0.619	-0.091	-1.629	-0.001	-0.024	-0.059
C7	0.426	-0.452	-0.876	0.024	0.003	0.048
C8	0.708	-0.024	0.498	-1.650	1.159	-0.040
C9	-0.105	0.870	1.206	0.803	-1.350	-1.741
C10	0.204	1.231	2.506	-5.427	3.821	-0.013
C11	1.090	0.985	3.364	8.016	-9.081	-7.446
C12	1.659	1.132	4.561	0.198	2.715	6.049
C13	2.141	-0.169	2.452	-2.066	1.627	0.221
C14	1.834	-0.533	1.145	1.089	0.197	2.183
H15	-3.855	-2.232	-2.531	0.026	0.016	0.005
H16	-2.635	-1.677	-1.257	0.006	-0.006	0.012
H17	-2.473	-1.310	-4.298	0.002	0.007	0.002
H18	-0.018	-1.257	-3.286	0.002	0.005	-0.005
H19	0.358	1.093	-3.899	-0.010	0.000	0.005
H20	-1.372	0.587	-1.245	-0.021	0.009	0.011
H21	1.146	-1.145	-1.300	0.000	0.004	0.001
H22	-0.987	1.288	0.740	0.066	0.015	0.128
H23	-0.441	1.922	3.032	-1.403	0.664	-0.732
H24	0.796	1.010	5.214	0.229	0.298	1.204
H25	2.478	0.540	4.964	-0.172	-0.307	-0.803
H26	1.952	2.182	4.598	0.242	0.229	0.772
H27	3.019	-0.583	2.930	0.014	0.081	0.226
H28	2.478	-1.225	0.618	0.064	-0.064	-0.005